Electron affinities of radicals, calculated (gas phase, 298.15 K, machine-learned potential, ±0.5 kcal/mol)

radical	anion	electron affinity (kcal/mol)
[S]c1ccnc(Cl)n1	[S-]c1ccnc(Cl)n1	79.1
COC([CH]C#N)OC	COC([CH-]C#N)OC	44.0